Interaction energies (calculated, isolated molecules, molecules kept rigid in the shapes that they have in contact, zero with the same shapes far apart, ±0.4 kJ/mol)

**CC(=O)[C@@H](C)N and F (hydrogen fluoride), N···H**

distance (Å): energy (kJ/mol)
- 1.25: -13
- 1.45: -55
- 1.65: -63
- 1.85: -59
- 2.05: -50
- 2.35: -37
- 2.65: -26
- 3.15: -15
- 3.65: -9
- 4.65: -4
- 5.65: -2
- 7.65: -1

**C=C=CCBr and CNC(C)=O (N-methylacetamide), Br···C**

- 3.16: -14
- 3.36: -24
- 3.56: -27
- 3.76: -25
- 3.96: -22
- 4.26: -18
- 4.56: -14
- 5.06: -9
- 5.56: -6
- 6.56: -3
- 7.56: -1
- 9.56: -1

**C=C(Br)[C@@H]1CO1 and CC (ethane), Br···H**

- 2.84: -5
- 3.04: -9
- 3.24: -10
- 3.44: -10
- 3.64: -8
- 3.94: -6
- 4.24: -5
- 4.74: -3
- 5.24: -2
- 6.24: -1
- 7.24: 0
- 9.24: 0

**[H][H] (hydrogen) and O=CC=O (glyoxal), H···O**

- 2.28: -1
- 2.48: -3
- 2.68: -3
- 2.88: -3
- 3.08: -3
- 3.38: -2
- 3.68: -1
- 4.18: -1
- 4.68: 0
- 5.68: 0
- 6.68: 0
- 8.68: 0